Enthalpies of homolysis (computed, isolated molecules, 298.15 K, ±0.019 eV)

N=C(N)C[N+](=O)[O-]

bond	radicals formed	enthalpy of homolysis (eV)
C-N	N=[C]C[N+](=O)[O-] + [NH2]	4.303
C-C	N=[C]N + [CH2][N+](=O)[O-]	3.816
N-H	[N]=C(N)C[N+](=O)[O-] + [H]	4.210
N-H	[NH]C(=N)C[N+](=O)[O-] + [H]	4.420
C-H	N=C(N)[CH][N+](=O)[O-] + [H]	4.000
C-N	[CH2]C(=N)N + O=[N+][O-]	2.270

N=C(N)C[SiH3]

bond	radicals formed	enthalpy of homolysis (eV)
C-N	N=[C]C[SiH3] + [NH2]	4.158
C-C	N=[C]N + [CH2][SiH3]	3.823
C-Si	[CH2]C(=N)N + [SiH3]	3.485
N-H	[N]=C(N)C[SiH3] + [H]	4.178
N-H	[NH]C(=N)C[SiH3] + [H]	4.367
C-H	N=C(N)[CH][SiH3] + [H]	4.037
Si-H	N=C(N)C[SiH2] + [H]	4.010

N=C(O)CC(F)(F)F

bond	radicals formed	enthalpy of homolysis (eV)
C-O	N=[C]CC(F)(F)F + [OH]	4.631
C-C	N=[C]O + [CH2]C(F)(F)F	4.102
C-C	[CH2]C(=N)O + F[C](F)F	3.942
C-F	N=C(O)C[C](F)F + [F]	5.472
N-H	[N]=C(O)CC(F)(F)F + [H]	4.327
O-H	N=C([O])CC(F)(F)F + [H]	4.395
C-H	N=C(O)[CH]C(F)(F)F + [H]	4.188